Bonds broken and formed (computed, gas phase, 298.15 K, bond dissociation enthalpies in kcal/mol, machine-learned potential, ±0.6 kcal/mol):

C#CCC(F)Cc1ccc(C)cc1 + hydrogen sulfide (S) → Cc1ccc(CS)cc1 + C#CCCF: ΔH 9.6 kcal/mol
  broken: C-C in C#CCC(F)Cc1ccc(C)cc1 81.4, S-H in hydrogen sulfide (S) 90.9
  formed: C-S in Cc1ccc(CS)cc1 62.1, C-H in C#CCCF 100.6